Calculated bonds broken and formed (gas phase, 298.15 K, bond dissociation enthalpies in kJ/mol, machine-learned potential, ±2 kJ/mol)

COC(=O)N1CC1C + hydrogen sulfide, S → CC1CN1S + methyl formate, COC=O; broken N-C in COC(=O)N1CC1C 376.3, S-H in hydrogen sulfide, S 380.5; formed N-S in CC1CN1S 243.8, C-H in methyl formate, COC=O 415.9; ΔH 756.8 - 659.7 = 97.1 kJ/mol